# Computed enthalpies of isomers (isolated molecules, 298.15 K)

## C10H19N3O2 (±0.2 kcal/mol)

isomer: enthalpy above the lowest of these (kcal/mol)
- C=C(CN)[C@@H]1CCO[C@@](N)(C/C=N\O)C1: 2.5
- C=C(CN)[C@@H]1CCO[C@@](N)(C/C=N/O)C1: 1.3
- C=C(CN)[C@@H]1CCO[C@](N)(C/C=N\O)C1: 1.2
- C=C(CN)[C@@H]1CCO[C@](N)(C/C=N/O)C1: 0.0

## C9H14O2 (±0.2 kcal/mol)

- CC[C@@H]1C[C@@H](C2CC2)C(=O)O1: 0.1
- CC[C@@H]1C[C@H](C2CC2)C(=O)O1: 0.0

## C2N4S (±0.3 kcal/mol)

- N#Cc1nnns1: 13.1
- N#Cc1nnsn1: 0.0

## C10H19N3O2 (±0.7 kcal/mol)

- O/N=C/[C@@]12CCC[C@@H](NO)[C@@H]1CNCC2: 73.7
- CCc1cc(CNCN)c(OCOC)[nH]1: 34.9
- CCOCN(CC(C)C)c1ncc(O)[nH]1: 18.2
- CC(=O)[C@@H]1[C@@H](C(N)=O)[C@H](C)CC[C@H]1NN: 2.4
- CC(=O)NCNC(=O)[C@@H](CN)CC1CC1: 0.0

## C8H11NO (±0.5 kcal/mol)

- C#CC/C=C/C=N/CCO: 29.0
- C#CN1CCC(C=O)CC1: 15.8
- NCc1cocc1C1CC1: 0.0

## C9H17NO (±0.2 kcal/mol)

- C=C(C)CN(C)/C=C\COC: 3.5
- C=C(C)CN(C)/C=C/COC: 0.0

## C12H17NO (±0.2 kcal/mol)

- COCc1cccc(/C=C\N(C)C)c1: 4.0
- COCc1cccc(/C=C/N(C)C)c1: 0.0

## C8H12O3S (±0.5 kcal/mol)

- CSCOCOCc1ccco1: 5.6
- C[S@@](=O)[C@H](CO)Cc1ccco1: 0.0